Bond dissociation enthalpies of CCC(=O)NCC1CC1 (calculated, isolated molecules, 298.15 K, machine-learned potential, ±2 kJ/mol):

bond,radicals formed,bond dissociation enthalpy (kJ/mol)
C-C,[CH3] + [CH2]C(=O)NCC1CC1,362
C-C,[CH2]C + O=[C]NCC1CC1,364
C-H,CCC(=O)N[CH]C1CC1 + [H],386
C-C,[CH2]NC(=O)CC + [CH]1CC1,387
C-N,CCC([NH])=O + [CH2]C1CC1,388
C-H,C[CH]C(=O)NCC1CC1 + [H],391
C-N,CC[C]=O + [NH]CC1CC1,402
C-H,[CH2]CC(=O)NCC1CC1 + [H],426
C-H,CCC(=O)NC[C]1CC1 + [H],446
N-H,CCC(=O)[N]CC1CC1 + [H],448
C-H,CCC(=O)NCC1[CH]C1 + [H],455